**Electron affinities of radicals (computed, gas phase, 298.15 K, machine-learned potential, ±0.02 eV)**

| radical | anion | electron affinity (eV) |
| --- | --- | --- |
| [NH]C1CCCC(S(N)(=O)=O)C1 | [NH-]C1CCCC(S(N)(=O)=O)C1 | 1.310 |
| [NH]S(=O)(=O)C1CCCC(N)C1 | [NH-]S(=O)(=O)C1CCCC(N)C1 | 3.294 |